## Calculated heats of reaction (isolated molecules, 298.15 K, ±0.02 eV)

| reaction | type | heat of reaction (eV) | Gibbs energy of reaction (eV) |
| --- | --- | --- | --- |
| Sc1cccnc1Cl + ClCl -> Sc1cc(Cl)cnc1Cl + Cl | chlorination of the aromatic ring | -1.197 | -1.178 |
| Sc1cccnc1Cl + O[N+](=O)[O-] -> O=[N+]([O-])c1cnc(Cl)c(S)c1 + O | nitration of the aromatic ring with nitric acid | -1.161 | -1.102 |
| Sc1cccnc1Cl + O[N+](=O)[O-] -> O=[N+]([O-])c1ccc(S)c(Cl)n1 + O | nitration of the aromatic ring with nitric acid | -1.184 | -1.121 |
| Sc1cccnc1Cl + ClCl -> Sc1ccc(Cl)nc1Cl + Cl | chlorination of the aromatic ring | -1.279 | -1.260 |
| CC(=N)[Si](C)(C)C + ClCl -> C[Si](C)(C)C(=N)CCl + Cl | chlorination of a saturated carbon | -1.215 | -1.191 |
| CC(=N)[Si](C)(C)C + C -> CC + C[Si](C)(C)C=N | exchange of groups with methane | 0.381 | 0.333 |
| CC(=N)[Si](C)(C)C + ClCl -> CC(=N)[Si](C)(C)CCl + Cl | chlorination of a saturated carbon | -1.119 | -1.108 |
| CC(=N)[Si](C)(C)C + [H][H] -> CC(N)[Si](C)(C)C | hydrogenation of the C=N bond | -0.905 | -0.521 |
| Nc1cnc(O)[nH]1 + O[N+](=O)[O-] -> Nc1[nH]c(O)nc1[N+](=O)[O-] + O | nitration of the aromatic ring with nitric acid | -1.447 | -1.344 |
| Nc1cnc(O)[nH]1 + ClCl -> Nc1[nH]c(O)nc1Cl + Cl | chlorination of the aromatic ring | -1.243 | -1.222 |
| FC1CNSC1 + ClCl -> FC1CSNC1Cl + Cl | chlorination of a saturated carbon | -1.197 | -1.171 |
| FC1CNSC1 + ClCl -> FC1CNSC1Cl + Cl | chlorination of a saturated carbon | -1.164 | -1.145 |
| ClCC1CCCC1 + ClCl -> ClC(Cl)C1CCCC1 + Cl | chlorination of a saturated carbon | -1.205 | -1.176 |
| ClCC1CCCC1 + O -> OCC1CCCC1 + Cl | exchange of chlorine for hydroxyl | 0.298 | 0.318 |
| ClCC1CCCC1 + C -> CC1CCCC1 + CCl | exchange of groups with methane | 0.211 | 0.157 |
| ClCC1CCCC1 -> C=C1CCCC1 + Cl | loss of hydrogen chloride | 0.554 | 0.127 |
| ClCC1CCCC1 + ClCl -> ClCC1CCCC1Cl + Cl | chlorination of a saturated carbon | -1.399 | -1.351 |
| COC(C)=NCC(C)C + ClCl -> COC(C)=NC(Cl)C(C)C + Cl | chlorination of a saturated carbon | -1.419 | -1.379 |
| COC(C)=NCC(C)C + C -> CCC + CCN=C(C)OC | exchange of groups with methane | 0.217 | 0.130 |
| COC(C)=NCC(C)C + ClCl -> COC(CCl)=NCC(C)C + Cl | chlorination of a saturated carbon | -1.065 | -1.021 |
| COC(C)=NCC(C)C + [H][H] -> COC(C)NCC(C)C | hydrogenation of the C=N bond | -0.493 | -0.106 |
| COC(C)=NCC(C)C + C -> CC + COC=NCC(C)C | exchange of groups with methane | 0.300 | 0.272 |
| CN(C)COCC1CC1 + [H][H] -> CCCCOCN(C)C | opening of the three-membered ring with hydrogen | -1.571 | -1.224 |
| CN(C)COCC1CC1 + [H][H] -> CC(C)COCN(C)C | opening of the three-membered ring with hydrogen | -1.667 | -1.320 |
| CN(C)COCC1CC1 + C -> CC1CC1 + COCN(C)C | exchange of groups with methane | 0.238 | 0.148 |
| CN(C)COCC1CC1 + ClCl -> CN(C)COC(Cl)C1CC1 + Cl | chlorination of a saturated carbon | -1.519 | -1.473 |
| CN(C)COCC1CC1 + ClCl -> CN(C)C(Cl)OCC1CC1 + Cl | chlorination of a saturated carbon | -1.637 | -1.608 |
| CC(C)CC(=O)F + ClCl -> CC(CCl)CC(=O)F + Cl | chlorination of a saturated carbon | -1.247 | -1.217 |
| CC(C)CC(=O)F + C -> CC + CCCC(=O)F | exchange of groups with methane | 0.190 | 0.145 |
| CC(C)CC(=O)F + ClCl -> CC(C)C(Cl)C(=O)F + Cl | chlorination of a saturated carbon | -1.067 | -1.041 |
| CCOC1CCCCS1 + ClCl -> CCOC1CCC(Cl)CS1 + Cl | chlorination of a saturated carbon | -1.396 | -1.368 |
| CCOC1CCCCS1 + OO -> CCOC1CCCCS1=O + O | oxidation of the sulfur atom with hydrogen peroxide | -2.142 | -2.093 |
| CCOC1CCCCS1 + ClCl -> CCOC1SCCCC1Cl + Cl | chlorination of a saturated carbon | -1.290 | -1.259 |
| CCOC1CCCCS1 + C -> CC + COC1CCCCS1 | exchange of groups with methane | 0.351 | 0.309 |
| N#CC1(N)CC1[N+](=O)[O-] + ClCl -> N#CC1(N)CC1(Cl)[N+](=O)[O-] + Cl | chlorination of a saturated carbon | -0.934 | -0.911 |
| N#CC1(N)CC1[N+](=O)[O-] + ClCl -> N#CC1(N)C(Cl)C1[N+](=O)[O-] + Cl | chlorination of a saturated carbon | -0.990 | -0.977 |
| N#CC1(N)CC1[N+](=O)[O-] + C -> C#N + CC1(N)CC1[N+](=O)[O-] | exchange of groups with methane | 0.086 | 0.088 |
| N#CC1(N)CC1[N+](=O)[O-] + [H][H] -> CC(C(N)C#N)[N+](=O)[O-] | opening of the three-membered ring with hydrogen | -1.679 | -1.346 |
| N#CC1(N)CC1[N+](=O)[O-] + O -> NC(=O)C1(N)CC1[N+](=O)[O-] | addition of water to the C≡N bond | -1.149 | -0.639 |
| N#CC1(N)CC1[N+](=O)[O-] + [H][H] -> CC(N)(C#N)C[N+](=O)[O-] | opening of the three-membered ring with hydrogen | -1.660 | -1.302 |
| N#CC1(N)CC1[N+](=O)[O-] + 3 [H][H] -> N#CC1(N)CC1N + 2 O | reduction of the nitro group with hydrogen | -4.730 | -4.587 |